# Calculated conformers of CS(=O)(=O)[C@@H]1[C@H](B(O)O)CC[C@@H]1S(N)(=O)=O (gas phase, atoms numbered as in the SMILES, hydrogens last, ±0.1 kcal/mol)

{"conformer": "1", "shape": "C1-S2-C5-C6 61°; C5-C6-B7-O8 83°; C6-B7-O8-H22 -174°; C6-B7-O9-H23 178°; C11-C12-S13-N14 -61°; hydrogen bond N14-H···O4 2.10 Å", "delta_e_kcal_per_mol": 0.00}
{"conformer": "2", "shape": "C1-S2-C5-C6 -168°; C5-C6-B7-O8 -119°; C6-B7-O8-H22 179°; C6-B7-O9-H23 -176°; C11-C12-S13-N14 66°", "delta_e_kcal_per_mol": 1.55}
{"conformer": "3", "shape": "C1-S2-C5-C6 -166°; C5-C6-B7-O8 68°; C6-B7-O8-H22 -176°; C6-B7-O9-H23 179°; C11-C12-S13-N14 179°", "delta_e_kcal_per_mol": 2.60}
{"conformer": "4", "shape": "C1-S2-C5-C6 -162°; C5-C6-B7-O8 -123°; C6-B7-O8-H22 179°; C6-B7-O9-H23 -174°; C11-C12-S13-N14 171°; hydrogen bond N14-H···O3 2.02 Å", "delta_e_kcal_per_mol": 2.69}
{"conformer": "5", "shape": "C1-S2-C5-C6 66°; C5-C6-B7-O8 83°; C6-B7-O8-H22 -174°; C6-B7-O9-H23 178°; C11-C12-S13-N14 64°", "delta_e_kcal_per_mol": 2.99}